Isomers of C6H9BO3S (calculated, gas phase, 298.15 K, from a machine-learned potential, ±0.009 eV)

isomer: enthalpy above the lowest of these (eV)
C=C[C@H](C=O)S/C=C/B(O)O: 0.000
C=C[C@H](C=O)S/C=C\B(O)O: 0.020